A distorted molecule, computed positions (Å), relaxed positions (Å), forces (meV/Å, ±9) and work on the way back, half of force times distance (meV). Atoms in the order of the SMILES, hydrogens last

CN(/C=C\c1ccc(C(F)(F)F)cc1)CS

Positions:
C1 -3.165 2.425 -0.788
N2 -2.026 1.464 -0.527
C3 -1.381 1.107 -1.722
C4 -0.325 0.288 -1.830
C5 0.412 -0.514 -0.895
C6 1.833 -0.653 -0.929
C7 2.514 -1.448 -0.041
C8 1.807 -2.099 0.945
C9 2.558 -2.926 2.004
F10 2.689 -2.263 3.166
F11 3.759 -3.285 1.572
F12 1.839 -4.108 2.260
C13 0.435 -1.977 1.076
C14 -0.248 -1.183 0.194
C15 -1.213 1.865 0.610
S16 -0.123 3.277 0.385
H17 -3.762 2.071 -1.551
H18 -3.772 2.473 0.159
H19 -2.812 3.426 -0.952
H20 -1.824 1.483 -2.572
H21 0.023 0.175 -2.839
H22 2.319 -0.147 -1.728
H23 3.576 -1.595 -0.110
H24 -0.089 -2.531 1.841
H25 -1.353 -1.112 0.248
H26 -1.899 2.138 1.432
H27 -0.607 1.013 0.936
H28 0.763 2.608 -0.372

Relaxed positions:
C1 -3.139 2.414 -0.741
N2 -2.039 1.486 -0.520
C3 -1.389 1.087 -1.685
C4 -0.311 0.294 -1.839
C5 0.409 -0.503 -0.839
C6 1.794 -0.664 -0.944
C7 2.496 -1.450 -0.040
C8 1.812 -2.107 0.974
C9 2.548 -2.938 1.981
F10 2.693 -2.289 3.147
F11 3.773 -3.270 1.566
F12 1.897 -4.076 2.256
C13 0.430 -1.979 1.083
C14 -0.264 -1.184 0.185
C15 -1.229 1.840 0.620
S16 -0.115 3.276 0.380
H17 -3.755 2.056 -1.562
H18 -3.757 2.456 0.154
H19 -2.782 3.423 -0.972
H20 -1.827 1.497 -2.588
H21 0.053 0.208 -2.853
H22 2.325 -0.162 -1.742
H23 3.566 -1.560 -0.131
H24 -0.101 -2.511 1.861
H25 -1.339 -1.100 0.254
H26 -1.889 2.127 1.437
H27 -0.624 1.004 0.948
H28 0.764 2.624 -0.390

Forces:
C1 1371 -413 3548
N2 -1058 1261 -664
C3 568 -986 2846
C4 260 139 -1303
C5 761 -891 2825
C6 -1934 262 -752
C7 49 -137 136
C8 751 -883 1560
C9 -1614 -652 -749
F10 -23 -582 -485
F11 60 -59 360
F12 1162 1685 -25
C13 35 -221 201
C14 -991 762 -1598
C15 -648 -760 359
S16 379 244 -244
H17 -1108 -703 -1634
H18 459 -180 -952
H19 288 492 -419
H20 -754 760 -1787
H21 150 72 -446
H22 621 280 -446
H23 235 127 -64
H24 21 81 39
H25 837 -7 20
H26 358 -150 -391
H27 -184 303 -7
H28 -52 154 69

Work:
C1 103
N2 18
C3 60
C4 8
C5 73
C6 42
C7 0
C8 28
C9 21
F10 12
F11 -1
F12 61
C13 1
C14 15
C15 16
S16 2
H17 10
H18 7
H19 8
H20 21
H21 7
H22 3
H23 2
H24 1
H25 6
H26 2
H27 0
H28 1

Sum of the work: 526 meV. Energy above the relaxed shape: 528 meV